## Deprotonation enthalpies, calculated (isolated molecules, 298.15 K, from a machine-learned potential, ±0.6 kcal/mol)

### CC(=O)OCC=CCS

| ion formed | atom | deprotonation enthalpy (kcal/mol) |
| --- | --- | --- |
| CC(=O)OCC=CC[S-] | S | 348.7 |
| [CH2-]C(=O)OCC=CCS | C | 363.5 |

### O=Cc1cc2cccc(C3CC3)c2[nH]1

| ion formed | atom | deprotonation enthalpy (kcal/mol) |
| --- | --- | --- |
| O=Cc1cc2cccc(C3CC3)c2[n-]1 | N | 339.3 |

### CSC(NC(=O)c1ccccc1)c1ccccc1

| ion formed | atom | deprotonation enthalpy (kcal/mol) |
| --- | --- | --- |
| CSC([N-]C(=O)c1ccccc1)c1ccccc1 | N | 341.9 |